**Proton affinities of C#CCPCSC, computed (gas phase, 298.15 K, machine-learned potential, ±1.8 kJ/mol)**

ion formed,atom,proton affinity (kJ/mol)
C#CC[PH2+]CSC,P,894
C#CCPC[SH+]C,S,839